# Computed reaction energies (isolated molecules, 298.15 K, ±0.03 eV)

reaction	type	reaction enthalpy (eV)
N#CC1CCC(N)CC1 + C (methane) -> C#N (hydrogen cyanide) + CC1CCC(N)CC1	exchange of groups with methane	0.420